A relaxed molecule, calculated positions (Å). Atoms in the order of the SMILES, hydrogens last

23
C8H12F2O
C -0.127 1.006 -2.858
C 0.309 0.774 -1.435
O 0.741 1.676 -0.746
C 0.159 -0.636 -0.900
C -1.272 -0.797 -0.346
C -1.192 -0.134 1.028
C 0.193 -0.533 1.564
C 0.814 0.573 2.369
F 0.023 0.868 3.440
F 2.015 0.170 2.874
C 1.044 -0.895 0.323
H -0.219 2.069 -3.053
H -1.066 0.495 -3.069
H 0.627 0.582 -3.523
H 0.349 -1.337 -1.714
H -1.489 -1.861 -0.243
H -2.038 -0.362 -0.988
H -1.244 0.950 0.917
H -1.997 -0.436 1.693
H 0.112 -1.392 2.230
H 0.975 1.485 1.797
H 1.964 -0.315 0.282
H 1.322 -1.947 0.356

Bonds of each atom but hydrogen, with their lengths:
C1: C2 1.506, H12 1.085, H13 1.090, H14 1.091
C2: C1 1.506, O3 1.214, C4 1.516
O3: C2 1.214
C4: C2 1.516, C5 1.543, C11 1.532, H15 1.091
C5: C4 1.543, C6 1.528, H16 1.091, H17 1.090
C6: C5 1.528, C7 1.538, H18 1.091, H19 1.087
C7: C6 1.538, C8 1.502, C11 1.548, H20 1.090
C8: C7 1.502, F9 1.364, F10 1.364, H21 1.089
F9: C8 1.364
F10: C8 1.364
C11: C4 1.532, C7 1.548, H22 1.088, H23 1.089

Double bond: C2=O3

C7 [C@H]: H20, C8, C11 anticlockwise seen from C6

SMILES: CC(=O)[C@@H]1CC[C@H](C(F)F)C1